# Reaction thermochemistry (calculated, isolated molecules, 298.15 K, machine-learned potential, ±3 kJ/mol)

{"reaction": "CC(C)C=C(C1CC1)S(C)=O + chlorine (ClCl) ⇌ CC(C)C=C(C1CC1Cl)S(C)=O + hydrogen chloride (Cl)", "type": "chlorination of a saturated carbon", "delta_h_kj_per_mol": -118, "gibbs_energy_of_reaction_kj_per_mol": -116, "log10_k": 20.3}
{"reaction": "CC(C)C=C(C1CC1)S(C)=O + hydrogen chloride (Cl) ⇌ CC(C)C(Cl)C(C1CC1)S(C)=O", "type": "addition of hydrogen chloride to the C=C bond", "delta_h_kj_per_mol": -49, "gibbs_energy_of_reaction_kj_per_mol": 0, "log10_k": -0.1}
{"reaction": "CCOc1ncc[nH]1 + chlorine (ClCl) ⇌ CCOc1ncc(Cl)[nH]1 + hydrogen chloride (Cl)", "type": "chlorination of the aromatic ring", "delta_h_kj_per_mol": -109, "gibbs_energy_of_reaction_kj_per_mol": -107, "log10_k": 18.8}
{"reaction": "CCOc1ncc[nH]1 + chlorine (ClCl) ⇌ ClCCOc1ncc[nH]1 + hydrogen chloride (Cl)", "type": "chlorination of a saturated carbon", "delta_h_kj_per_mol": -114, "gibbs_energy_of_reaction_kj_per_mol": -111, "log10_k": 19.4}
{"reaction": "CCCN=CCC1CC1 + chlorine (ClCl) ⇌ CCCN=CCC1CC1Cl + hydrogen chloride (Cl)", "type": "chlorination of a saturated carbon", "delta_h_kj_per_mol": -120, "gibbs_energy_of_reaction_kj_per_mol": -116, "log10_k": 20.4}
{"reaction": "CCCN=CCC1CC1 + hydrogen ([H][H]) ⇌ CCCCC=NCCC", "type": "opening of the three-membered ring with hydrogen", "delta_h_kj_per_mol": -151, "gibbs_energy_of_reaction_kj_per_mol": -119, "log10_k": 20.9}
{"reaction": "C=CC(=C)C1CCC1 + water (O) ⇌ C=CC(CO)C1CCC1", "type": "addition of water to the C=C bond", "delta_h_kj_per_mol": -21, "gibbs_energy_of_reaction_kj_per_mol": 23, "log10_k": -4.1}
{"reaction": "C=CC(=C)C1CCC1 + 1,3-butadiene (C=CC=C) ⇌ C=C(C1CC=CCC1)C1CCC1", "type": "Diels-Alder reaction with 1,3-butadiene", "delta_h_kj_per_mol": -150, "gibbs_energy_of_reaction_kj_per_mol": -89, "log10_k": 15.5}
{"reaction": "C#CC1CCCC(C(C)=O)N1 + methanol (CO) ⇌ C#CC1CCCC(C(C)(O)OC)N1", "type": "addition of methanol to the carbonyl group", "delta_h_kj_per_mol": -48, "gibbs_energy_of_reaction_kj_per_mol": 8, "log10_k": -1.5}
{"reaction": "C#CC1CCCC(C(C)=O)N1 + hydrogen ([H][H]) ⇌ C=CC1CCCC(C(C)=O)N1", "type": "hydrogenation of the C#C bond to C=C", "delta_h_kj_per_mol": -173, "gibbs_energy_of_reaction_kj_per_mol": -136, "log10_k": 23.9}
{"reaction": "COC1CCCC(O)C1 + chlorine (ClCl) ⇌ COC1(Cl)CCCC(O)C1 + hydrogen chloride (Cl)", "type": "chlorination of a saturated carbon", "delta_h_kj_per_mol": -149, "gibbs_energy_of_reaction_kj_per_mol": -144, "log10_k": 25.2}
{"reaction": "COC1CCCC(O)C1 ⇌ COC1C=CCCC1 + water (O)", "type": "loss of water", "delta_h_kj_per_mol": 49, "gibbs_energy_of_reaction_kj_per_mol": 1, "log10_k": -0.1}
{"reaction": "C#Cc1ccccc1OC + chlorine (ClCl) ⇌ C#Cc1cc(Cl)ccc1OC + hydrogen chloride (Cl)", "type": "chlorination of the aromatic ring", "delta_h_kj_per_mol": -120, "gibbs_energy_of_reaction_kj_per_mol": -118, "log10_k": 20.6}
{"reaction": "C#Cc1ccccc1OC + nitric acid (O[N+](=O)[O-]) ⇌ C#Cc1c(OC)cccc1[N+](=O)[O-] + water (O)", "type": "nitration of the aromatic ring with nitric acid", "delta_h_kj_per_mol": -105, "gibbs_energy_of_reaction_kj_per_mol": -99, "log10_k": 17.4}
{"reaction": "CC(=O)Nc1ccccc1-c1ccccc1 + nitric acid (O[N+](=O)[O-]) ⇌ CC(=O)Nc1cccc([N+](=O)[O-])c1-c1ccccc1 + water (O)", "type": "nitration of the aromatic ring with nitric acid", "delta_h_kj_per_mol": -115, "gibbs_energy_of_reaction_kj_per_mol": -108, "log10_k": 18.9}
{"reaction": "CC(=O)Nc1ccccc1-c1ccccc1 + chlorine (ClCl) ⇌ O=C(CCl)Nc1ccccc1-c1ccccc1 + hydrogen chloride (Cl)", "type": "chlorination of a saturated carbon", "delta_h_kj_per_mol": -115, "gibbs_energy_of_reaction_kj_per_mol": -108, "log10_k": 19.0}
{"reaction": "C=C(C)C=CC(=C)[SiH3] + bromine (BrBr) ⇌ C=C([SiH3])C=CC(C)(Br)CBr", "type": "addition of bromine to the C=C bond", "delta_h_kj_per_mol": -102, "gibbs_energy_of_reaction_kj_per_mol": -53, "log10_k": 9.3}
{"reaction": "C=C(C)C=CC(=C)[SiH3] + hydrogen ([H][H]) ⇌ C=C(C)CCC(=C)[SiH3]", "type": "hydrogenation of the C=C bond", "delta_h_kj_per_mol": -85, "gibbs_energy_of_reaction_kj_per_mol": -49, "log10_k": 8.5}
{"reaction": "CC(C)(C)C=CBr + bromine (BrBr) ⇌ CC(C)(C)C(Br)C(Br)Br", "type": "addition of bromine to the C=C bond", "delta_h_kj_per_mol": -88, "gibbs_energy_of_reaction_kj_per_mol": -37, "log10_k": 6.5}
{"reaction": "CC(C)(C)C=CBr + hydrogen chloride (Cl) ⇌ CC(C)(C)C(Cl)CBr", "type": "addition of hydrogen chloride to the C=C bond", "delta_h_kj_per_mol": -61, "gibbs_energy_of_reaction_kj_per_mol": -15, "log10_k": 2.7}
{"reaction": "C=CC(CO)CCCO + methane (C) ⇌ ethylene (C=C) + CC(CO)CCCO", "type": "exchange of groups with methane", "delta_h_kj_per_mol": 19, "gibbs_energy_of_reaction_kj_per_mol": 17, "log10_k": -2.9}
{"reaction": "C=CC(CO)CCCO + chlorine (ClCl) ⇌ C=CC(CO)C(Cl)CCO + hydrogen chloride (Cl)", "type": "chlorination of a saturated carbon", "delta_h_kj_per_mol": -132, "gibbs_energy_of_reaction_kj_per_mol": -131, "log10_k": 23.0}
{"reaction": "CS(=O)(=O)C1=CC(c2ccc(Cl)cc2)C1 + bromine (BrBr) ⇌ CS(=O)(=O)C1(Br)CC(c2ccc(Cl)cc2)C1Br", "type": "addition of bromine to the C=C bond", "delta_h_kj_per_mol": -144, "gibbs_energy_of_reaction_kj_per_mol": -92, "log10_k": 16.2}
{"reaction": "CS(=O)(=O)C1=CC(c2ccc(Cl)cc2)C1 + chlorine (ClCl) ⇌ CS(=O)(=O)C1=CC(c2ccc(Cl)cc2Cl)C1 + hydrogen chloride (Cl)", "type": "chlorination of the aromatic ring", "delta_h_kj_per_mol": -122, "gibbs_energy_of_reaction_kj_per_mol": -119, "log10_k": 20.8}